# Computed conformers (isolated molecules, atoms numbered as in the SMILES, hydrogens last, ±0.1 kcal/mol)

## O=[N+]([O-])c1ccc(N2C[C@H]2c2ccccc2)cc1

| conformer | shape | energy above the lowest (kcal/mol) |
| --- | --- | --- |
| 1 | O1-N2-C4-C5 180°; C6-C7-N8-C9 -52°; C9-C10-C11-C12 -126° | 0.00 |
| 2 | O1-N2-C4-C5 0°; C6-C7-N8-C9 -136°; C9-C10-C11-C12 -163° | 1.40 |

## O=[N+]([O-])c1ccc(N2C[C@H]2c2ccco2)cc1

| conformer | shape | energy above the lowest (kcal/mol) |
| --- | --- | --- |
| 1 | O1-N2-C4-C5 0°; C6-C7-N8-C9 -135°; C9-C10-C11-C12 -168° | 0.00 |
| 2 | O1-N2-C4-C5 -180°; C6-C7-N8-C9 129°; C9-C10-C11-C12 72° | 0.41 |
| 3 | O1-N2-C4-C5 178°; C6-C7-N8-C9 -135°; C9-C10-C11-C12 -6° | 0.44 |
| 4 | O1-N2-C4-C5 180°; C6-C7-N8-C9 128°; C9-C10-C11-C12 -23° | 0.90 |

## OB(O)[C@H]1C[N@]1C1CCC1

| conformer | shape | energy above the lowest (kcal/mol) |
| --- | --- | --- |
| 1 | H11-O1-B2-O3 175°; O1-B2-O3-H12 -1°; O1-B2-C4-C5 -59°; C5-N6-C7-C8 96°; hydrogen bond O1-H···N6 2.20 Å | 0.00 |
| 2 | H11-O1-B2-O3 175°; O1-B2-O3-H12 -1°; O1-B2-C4-C5 -59°; C5-N6-C7-C8 -143°; hydrogen bond O1-H···N6 2.18 Å | 1.11 |
| 3 | H11-O1-B2-O3 179°; O1-B2-O3-H12 176°; O1-B2-C4-C5 118°; C5-N6-C7-C8 -161°; hydrogen bond O3-H···N6 2.20 Å | 2.26 |
| 4 | H11-O1-B2-O3 0°; O1-B2-O3-H12 3°; O1-B2-C4-C5 156°; C5-N6-C7-C8 97° | 7.25 |

## OB(O)N1CC1

| conformer | shape | energy above the lowest (kcal/mol) |
| --- | --- | --- |
| 1 | H7-O1-B2-O3 -176°; O1-B2-O3-H8 4°; O1-B2-N4-C5 141° | 0.00 |
| 2 | H7-O1-B2-O3 178°; O1-B2-O3-H8 -179°; O1-B2-N4-C5 -133° | 1.69 |
| 3 | H7-O1-B2-O3 3°; O1-B2-O3-H8 -3°; O1-B2-N4-C5 -132° | 3.05 |